## Geometry, computed (isolated molecules, Å, at the energy minimum)

### NC(=O)c1cnnc(F)n1, C4H3FN4O

13
NC(=O)c1cnnc(F)n1 C4H3FN4O
O -0.52 0.81 -2.34
H 2.14 0.75 -0.62
H -2.26 -0.22 -0.78
N -1.12 -1.12 2.13
N -1.99 -0.93 1.13
H 1.96 1.36 -2.25
N 1.57 0.94 -1.43
C -0.22 0.01 -0.14
C 0.12 -0.74 1.92
C 0.26 0.63 -1.42
C -1.55 -0.37 0.01
N 0.65 -0.18 0.85
F 0.95 -0.94 2.93

Rotational constants (GHz): 2.781, 1.015, 0.744

### C#Cc1nc(OC)c[nH]1, C6H6N2O

15
C#Cc1nc(OC)c[nH]1 C6H6N2O
N -0.33 0.25 -0.28
N 1.43 0.32 1.05
O -0.69 -2.10 -0.27
C -0.01 -1.00 0.11
H -2.22 -2.81 -1.36
C -1.79 -1.84 -1.14
H 0.78 4.71 0.03
H -2.52 -1.20 -0.66
H -1.45 -1.36 -2.06
C 0.56 1.04 0.30
C 1.08 -1.01 0.95
H 2.19 0.70 1.59
C 0.63 2.45 0.19
H 1.61 -1.80 1.45
C 0.72 3.65 0.11

Rotational constants (GHz): 4.089, 1.060, 0.846

### C=C(C(=O)OC)C1CC1, C7H10O2

19
C=C(C(=O)OC)C1CC1 C7H10O2
C -2.49 -0.14 2.35
C 2.02 -1.03 -0.91
H -1.99 -0.92 2.93
C -0.97 -0.27 0.59
H 2.20 -2.05 -1.20
H -3.28 -0.60 1.76
H 2.44 -0.73 0.03
H 0.02 -1.09 -1.82
C 1.92 0.02 -1.99
O -1.21 -1.45 0.50
O -1.55 0.53 1.50
C 0.68 -0.43 -1.27
C -0.01 0.45 -0.29
H 0.87 2.29 -0.83
H -0.32 2.33 0.59
H -2.89 0.62 3.01
H 2.04 -0.29 -3.01
H 2.32 1.00 -1.76
C 0.19 1.76 -0.17

Rotational constants (GHz): 3.835, 0.986, 0.835

### FC(F)[C@@H]1CCC=C[C@@H]1c1ccc(Cl)cc1, C13H13ClF2

29
FC(F)[C@@H]1CCC=C[C@@H]1c1ccc(Cl)cc1 C13H13ClF2
H 0.44 -2.12 -1.85
C 0.98 1.71 0.83
H 0.52 1.01 1.53
C -1.29 -0.88 0.77
H -1.92 3.28 -0.31
C 1.22 1.00 -0.50
H -2.25 -2.07 2.29
C -1.25 -3.27 0.83
C -1.10 2.57 -0.28
Cl -1.71 -4.76 1.59
C -0.50 -3.30 -0.34
H -1.63 0.06 1.19
C 2.30 -0.04 -0.37
C -1.66 -2.07 1.39
H 0.62 3.73 0.17
H 0.09 0.18 -2.12
H 1.92 2.03 1.26
H -0.31 3.28 1.57
H -0.21 -4.25 -0.77
H 1.59 1.73 -1.22
C -0.15 -2.10 -0.94
H 2.07 -0.84 0.34
C -1.17 1.46 -1.01
H -2.06 1.27 -1.61
F 2.54 -0.62 -1.58
F 3.47 0.54 0.02
C -0.09 0.42 -1.07
C -0.53 -0.87 -0.40
C 0.06 2.91 0.61

Rotational constants (GHz): 0.758, 0.280, 0.236